Computed enthalpies of isomers (gas phase, 298.15 K):

**C6H12N2O4 (±2 kJ/mol)**

isomer	ΔH relative to the lowest isomer listed (kJ/mol)
CN(C)[C@H](O)CC(=O)C[N+](=O)[O-]	425.4
CN(C)COC(=O)OCC(N)=O	70.5
CC(=O)O[C@H](N)C(=O)NCCO	36.7
COC(=O)C[C@](N)(O)NC(C)=O	0.0

**C14H17N5O4S (±4 kJ/mol)**

isomer	ΔH relative to the lowest isomer listed (kJ/mol)
CC(=O)CCc1cc(CSc2nnno2)c(CN)c(O)c1/C=N/O	287.1
COCSc1ncc2c(c1OC(=O)c1cnn[nH]1)NCOC[C@H]2C	133.5
Cc1cnnc(C(N)=O)c1N[C@H](c1ccccc1NO)S(C)(=O)=O	133.2
COC(=O)[C@H](CN(CO)COc1ccc(C#N)[nH]1)Sc1c[nH]cn1	60.6
CCC(=O)Nc1cccc(OCCNS(=O)(=O)c2cccnn2)n1	45.8
NS(=O)(=O)[C@]1(CNc2cnc3ccncc3n2)CO[C@@H](CC=O)C1	0.0

**C19H36N4O (±1.4 kJ/mol)**

isomer	ΔH relative to the lowest isomer listed (kJ/mol)
C1CC[C@H](NC[C@H]2C[C@H]3NCNC[C@@H]3CO[C@H]3CCC[C@@H]23)CNC1	14.5
C1CC[C@H](NC[C@H]2C[C@@H]3NCNC[C@H]3CO[C@@H]3CCC[C@@H]23)CNC1	11.7
C1CC[C@H](NC[C@H]2C[C@@H]3NCNC[C@H]3CO[C@@H]3CCC[C@H]23)CNC1	11.2
C1CC[C@H](NC[C@H]2C[C@H]3NCNC[C@H]3CO[C@@H]3CCC[C@H]23)CNC1	0.0

**C6H13NO (±0.8 kJ/mol)**

isomer	ΔH relative to the lowest isomer listed (kJ/mol)
C[C@H](O)[C@H]1CCNC1	8.9
C[C@H](O)[C@@H]1CCNC1	0.0